# Calculated vibrations (isolated molecules, harmonic)

## CC(=O)[C@H]1CCN(c2ccccc2)C1, C12H15NO

Frequencies (harmonic, cm-1): 41, 44, 63, 112, 142, 151, 169, 252, 276, 339, 359, 407, 419, 447, 517, 543, 550, 624, 663, 703, 708, 761, 783, 816, 826, 872, 883, 943, 960, 973, 981, 990, 993, 1002, 1012, 1046, 1056, 1095, 1106, 1120, 1172, 1193, 1204, 1208, 1213, 1226, 1246, 1290, 1316, 1334, 1364, 1372, 1376, 1380, 1398, 1405, 1476, 1486, 1487, 1493, 1530, 1536, 1546, 1624, 1656, 1769, 2966, 3023, 3044, 3058, 3064, 3077, 3086, 3117, 3144, 3162, 3180, 3185, 3204, 3207, 3213
Zero-point energy: 651 kJ/mol
Entropy at 298.15 K (vibrations below 60 cm^-1 counted as 60): 468.1 J/(mol K)
Rotational constants (GHz): 1.579, 0.386, 0.354

## C[S@](=O)C=C=CCC(=O)O, C6H8O3S

Frequencies (harmonic, cm-1): 38, 76, 90, 136, 145, 190, 227, 261, 319, 338, 386, 423, 528, 558, 612, 679, 690, 704, 738, 789, 859, 903, 931, 954, 974, 1038, 1103, 1118, 1188, 1226, 1272, 1302, 1334, 1350, 1419, 1453, 1470, 1475, 1821, 2010, 3045, 3067, 3136, 3152, 3162, 3163, 3192, 3518
Zero-point energy: 350 kJ/mol
Entropy at 298.15 K (vibrations below 60 cm^-1 counted as 60): 433.2 J/(mol K)
Rotational constants (GHz): 2.310, 0.630, 0.552

## FC(F)(F)O[C@]1(O[C@@H]2CCCOC2)CCCSC1, C11H17F3O3S

Frequencies (harmonic, cm-1): 34, 45, 48, 86, 93, 120, 145, 158, 210, 236, 253, 272, 280, 300, 335, 353, 373, 400, 433, 452, 463, 479, 485, 532, 556, 608, 634, 677, 690, 706, 773, 820, 830, 848, 857, 867, 878, 899, 918, 948, 966, 988, 997, 1014, 1029, 1054, 1074, 1091, 1114, 1142, 1157, 1158, 1192, 1194, 1208, 1212, 1239, 1251, 1254, 1286, 1302, 1305, 1321, 1325, 1327, 1338, 1348, 1357, 1385, 1391, 1396, 1398, 1411, 1427, 1459, 1472, 1485, 1486, 1498, 1503, 1505, 1517, 2986, 2995, 3036, 3036, 3040, 3041, 3044, 3058, 3072, 3089, 3090, 3100, 3108, 3112, 3113, 3134, 3141
Zero-point energy: 747 kJ/mol
Entropy at 298.15 K (vibrations below 60 cm^-1 counted as 60): 544.2 J/(mol K)
Rotational constants (GHz): 0.442, 0.325, 0.223